Conformers, computed (isolated molecules, atoms numbered as in the SMILES, hydrogens last, ±0.4 kJ/mol)

O=C(/C=C(\O)[N+](=O)[O-])CCCl:

conformer,shape,ΔE (kJ/mol)
1,O1-C2-C3-C4 0°; C3-C4-O5-H13 0°; C3-C4-N6-O7 180°; O1-C2-C9-C10 0°; C2-C9-C10-Cl11 180°; hydrogen bond O5-H···O1 1.66 Å,0.0
2,O1-C2-C3-C4 0°; C3-C4-O5-H13 0°; C3-C4-N6-O7 180°; O1-C2-C9-C10 -29°; C2-C9-C10-Cl11 -69°; hydrogen bond O5-H···O1 1.65 Å,0.4
3,O1-C2-C3-C4 -1°; C3-C4-O5-H13 0°; C3-C4-N6-O7 178°; O1-C2-C9-C10 125°; C2-C9-C10-Cl11 -58°; hydrogen bond O5-H···O1 1.64 Å,4.4
4,O1-C2-C3-C4 180°; C3-C4-O5-H13 180°; C3-C4-N6-O7 -180°; O1-C2-C9-C10 0°; C2-C9-C10-Cl11 180°; hydrogen bond O5-H···O7 1.87 Å,16.5

O=C(/C=C(/O)[N+](=O)[O-])CCF:

conformer,shape,ΔE (kJ/mol)
1,O1-C2-C3-C4 -113°; C3-C4-O5-H13 -179°; C3-C4-N6-O7 -179°; O1-C2-C9-C10 -71°; C2-C9-C10-F11 -62°; hydrogen bond O5-H···O7 1.93 Å,0.0
2,O1-C2-C3-C4 112°; C3-C4-O5-H13 178°; C3-C4-N6-O7 0°; O1-C2-C9-C10 67°; C2-C9-C10-F11 63°; hydrogen bond O5-H···O8 1.93 Å,0.0
3,O1-C2-C3-C4 103°; C3-C4-O5-H13 178°; C3-C4-N6-O7 1°; O1-C2-C9-C10 -18°; C2-C9-C10-F11 178°; hydrogen bond O5-H···O8 1.93 Å,0.2